**Conformers, calculated (isolated molecules, atoms numbered as in the SMILES, hydrogens last, ±0.4 kJ/mol)**

CN(CC#N)C(=O)O

conformer: shape, relative energy (kJ/mol)
1: C1-N2-C3-C4 -63°; C1-N2-C6-O7 170°; N2-C6-O8-H14 -178°, 0.0
2: C1-N2-C3-C4 -72°; C1-N2-C6-O7 -12°; N2-C6-O8-H14 179°, 1.8
3: C1-N2-C3-C4 -60°; C1-N2-C6-O7 167°; N2-C6-O8-H14 3°, 31.9

14
CN(CC#N)C(=O)O conformer 1, 0.0 kJ/mol
C -0.22 1.06 -0.99
N -0.08 0.26 0.22
C 1.25 -0.18 0.56
C 1.81 -1.08 -0.45
N 2.23 -1.77 -1.28
C -1.11 -0.39 0.81
O -1.00 -1.19 1.71
O -2.31 -0.02 0.30
H 0.51 1.87 -0.96
H -0.04 0.46 -1.88
H -1.22 1.48 -1.03
H 1.91 0.69 0.66
H 1.21 -0.69 1.52
H -2.96 -0.51 0.81

14
CN(CC#N)C(=O)O conformer 2, 1.8 kJ/mol
C -0.92 -1.27 -0.41
N -0.07 -0.33 0.28
C -0.60 1.00 0.48
C -0.65 1.78 -0.77
N -0.68 2.36 -1.77
C 1.28 -0.56 0.31
O 1.81 -1.59 -0.03
O 1.96 0.50 0.79
H -1.14 -0.93 -1.42
H -0.41 -2.23 -0.46
H -1.85 -1.39 0.14
H -1.61 0.92 0.87
H 0.00 1.54 1.21
H 2.89 0.22 0.78

14
CN(CC#N)C(=O)O conformer 3, 31.9 kJ/mol
C 1.34 0.21 -0.12
N -0.02 0.11 0.40
C -0.63 -1.19 0.36
C -0.73 -1.71 -1.02
N -0.74 -2.09 -2.11
C -0.88 1.19 0.46
O -2.06 1.09 0.67
O -0.32 2.40 0.29
H 1.36 0.43 -1.19
H 1.84 -0.73 0.04
H 1.91 0.97 0.42
H -0.05 -1.90 0.95
H -1.63 -1.11 0.78
H 0.62 2.34 0.09

FC(F)(F)Oc1cccc2n[nH]nc12

1: F1-C2-O5-C6 -66°; C2-O5-C6-C7 87°, 0.0
2: F1-C2-O5-C6 -61°; C2-O5-C6-C7 0°, 0.3
3: F1-C2-O5-C6 -62°; C2-O5-C6-C7 -179°, 8.6

18
FC(F)(F)Oc1cccc2n[nH]nc12 conformer 1, 0.0 kJ/mol
F 3.17 -0.85 0.04
C 2.32 -1.24 0.98
F 2.85 -2.26 1.63
F 2.17 -0.22 1.82
O 1.14 -1.65 0.47
C 0.38 -0.68 -0.17
C 0.55 -0.38 -1.49
C -0.29 0.57 -2.14
C -1.30 1.22 -1.49
C -1.49 0.91 -0.13
N -2.39 1.37 0.76
N -2.07 0.71 1.86
N -1.06 -0.14 1.82
C -0.66 -0.03 0.54
H 1.33 -0.88 -2.04
H -0.11 0.77 -3.19
H -1.94 1.93 -1.99
H -2.58 0.85 2.71

18
FC(F)(F)Oc1cccc2n[nH]nc12 conformer 2, 0.3 kJ/mol
F 1.92 -1.20 2.47
C 1.77 -1.93 1.37
F 2.89 -2.58 1.14
F 0.81 -2.83 1.62
O 1.51 -1.19 0.28
C 0.38 -0.39 0.24
C -0.57 -0.26 1.21
C -1.69 0.61 1.03
C -1.88 1.35 -0.11
C -0.89 1.21 -1.12
N -0.80 1.79 -2.33
N 0.32 1.27 -2.80
N 0.99 0.41 -2.05
C 0.22 0.35 -0.95
H -0.49 -0.80 2.14
H -2.41 0.68 1.83
H -2.72 2.00 -0.24
H 0.66 1.52 -3.71

18
FC(F)(F)Oc1cccc2n[nH]nc12 conformer 3, 8.6 kJ/mol
F -2.62 0.35 -1.49
C -1.79 1.37 -1.65
F -2.12 2.01 -2.76
F -1.95 2.21 -0.63
O -0.50 0.98 -1.80
C 0.19 0.30 -0.81
C 1.48 -0.01 -1.12
C 2.33 -0.70 -0.22
C 1.90 -1.11 1.01
C 0.57 -0.80 1.34
N -0.11 -1.08 2.47
N -1.30 -0.56 2.21
N -1.50 0.03 1.06
C -0.30 -0.11 0.45
H 1.86 0.30 -2.09
H 3.35 -0.91 -0.54
H 2.54 -1.64 1.70
H -2.04 -0.62 2.89

C[C@H](c1cn[nH]c1)c1cc(N(C)CB(O)O)ns1

1: C1-C2-C3-C4 -68°; C1-C2-C8-C9 32°; C9-C10-N11-C12 -31°; C10-N11-C13-B14 73°; N11-C13-B14-O15 -61°; hydrogen bond O15-H···N17 1.94 Å, 0.0
2: C1-C2-C3-C4 -67°; C1-C2-C8-C9 -149°; C9-C10-N11-C12 34°; C10-N11-C13-B14 -74°; N11-C13-B14-O15 -119°; hydrogen bond O16-H···N17 1.93 Å, 0.1
3: C1-C2-C3-C4 -172°; C1-C2-C8-C9 64°; C9-C10-N11-C12 178°; C10-N11-C13-B14 -64°; N11-C13-B14-O15 9°, 7.9
4: C1-C2-C3-C4 66°; C1-C2-C8-C9 -143°; C9-C10-N11-C12 -35°; C10-N11-C13-B14 -64°; N11-C13-B14-O15 153°, 8.3
5: C1-C2-C3-C4 176°; C1-C2-C8-C9 100°; C9-C10-N11-C12 -36°; C10-N11-C13-B14 75°; N11-C13-B14-O15 -59°; hydrogen bond O15-H···N17 1.96 Å, 9.1